**Geometry of C=C[C@@H](/C(=N/O)C(F)(F)F)C(C)(C)[C@H]1NCCCCS1, C13H21F3N2OS, calculated (gas phase, Å, at the energy minimum)**

41
C13H21F3N2OS
C 2.9245 -0.8987 1.2007
C 2.5463 -0.8323 -0.0752
C 1.5714 0.1960 -0.5817
C 2.1506 0.9331 -1.7691
N 2.7666 0.2637 -2.6660
O 3.2586 1.0499 -3.7001
C 2.0320 2.4506 -1.8542
F 1.3919 2.8452 -2.9548
F 3.2312 3.0308 -1.8425
F 1.3527 2.9443 -0.8117
C 0.1578 -0.4105 -0.8932
C 0.2846 -1.6127 -1.8268
C -0.7335 0.6371 -1.5587
C -0.4434 -0.8691 0.4566
N -0.4963 0.2009 1.4050
C -0.9421 -0.1322 2.7565
C -2.3793 0.2891 3.0394
C -3.4516 -0.5130 2.3128
C -3.2898 -0.5908 0.7977
S -2.0573 -1.7848 0.2252
H 3.6250 -1.6487 1.5393
H 2.5357 -0.2041 1.9343
H 2.9454 -1.5323 -0.7977
H 1.4216 0.9226 0.2125
H 3.7020 0.4050 -4.2557
H 0.8679 -1.3491 -2.7078
H 0.7764 -2.4514 -1.3324
H -0.7013 -1.9416 -2.1485
H -0.7898 1.5652 -0.9888
H -1.7386 0.2336 -1.6811
H -0.3572 0.8856 -2.5514
H 0.2101 -1.6416 0.8629
H -1.0161 0.9879 1.0430
H -0.2851 0.3647 3.4737
H -0.8244 -1.2075 2.9005
H -2.5583 0.2254 4.1149
H -2.4761 1.3486 2.7784
H -3.4779 -1.5320 2.7036
H -4.4235 -0.0624 2.5309
H -4.2143 -0.9550 0.3491
H -3.0962 0.3903 0.3601

Rotational constants (GHz): 0.560, 0.180, 0.176